Electron affinities of radicals, computed (gas phase, 298.15 K, machine-learned potential, ±0.4 kcal/mol)

radical,anion,electron affinity (kcal/mol)
[C]#CCCC=[N+]=[N-],[C-]#CCCC=[N+]=[N-],72.8